Computed enthalpies of isomers (isolated molecules, 298.15 K)

**C7H12FNO3 (±0.02 eV)**

{"isomer": "CO[C@@H]1C[C@@H](C(=O)O)NC[C@H]1F", "enthalpy_above_the_lowest_of_these_ev": 0.000}
{"isomer": "CO/C(CCC(=O)O)=N/CCF", "enthalpy_above_the_lowest_of_these_ev": 0.060}
{"isomer": "CO/C(CCF)=N/CCC(=O)O", "enthalpy_above_the_lowest_of_these_ev": 0.066}
{"isomer": "COCNC(=O)[C@@H](CF)C(C)=O", "enthalpy_above_the_lowest_of_these_ev": 0.183}

**C9H6F3N5O3S3 (±0.014 eV)**

{"isomer": "N[C@@H](O/N=C\\c1snc(Sc2cnns2)c1C(=O)O)C(F)(F)F", "enthalpy_above_the_lowest_of_these_ev": 0.000}
{"isomer": "N[C@@H](O/N=C/c1snc(Sc2cnns2)c1C(=O)O)C(F)(F)F", "enthalpy_above_the_lowest_of_these_ev": 0.057}

**C11H14N8O3 (±0.04 eV)**

{"isomer": "COC(=O)[C@@H](CCc1nn[nH]n1)c1cnncc1NC(N)=O", "enthalpy_above_the_lowest_of_these_ev": 0.000}
{"isomer": "NC(=O)n1ncc(OC(=O)n2ncc(CCC[C@@H]3CN3)n2)n1", "enthalpy_above_the_lowest_of_these_ev": 1.420}
{"isomer": "NCc1nnn(CCO)c1C(=O)CC#CCOc1nnn[nH]1", "enthalpy_above_the_lowest_of_these_ev": 3.447}

**C8H11N5O (±0.01 eV)**

{"isomer": "CC(=O)NC1(/N=C/c2nc[nH]n2)CC1", "enthalpy_above_the_lowest_of_these_ev": 0.000}
{"isomer": "CC(=O)NC1(/N=C\\c2nc[nH]n2)CC1", "enthalpy_above_the_lowest_of_these_ev": 0.129}

**C6H10F3NO (±0.02 eV)**

{"isomer": "N[C@@H]1CCC[C@@H]1OC(F)(F)F", "enthalpy_above_the_lowest_of_these_ev": 0.000}
{"isomer": "FC(F)(F)O[C@@H]1CCCNC1", "enthalpy_above_the_lowest_of_these_ev": 0.092}
{"isomer": "FC(F)(F)OC1CCNCC1", "enthalpy_above_the_lowest_of_these_ev": 0.134}
{"isomer": "C[C@@H]1NC[C@@H](C(F)(F)F)CO1", "enthalpy_above_the_lowest_of_these_ev": 0.165}
{"isomer": "C[C@@H]1C[C@H](OC(F)(F)F)CN1", "enthalpy_above_the_lowest_of_these_ev": 0.186}
{"isomer": "C[C@@]1(OC(F)(F)F)CCNC1", "enthalpy_above_the_lowest_of_these_ev": 0.228}
{"isomer": "FC(F)(F)OC[C@@H]1CCCN1", "enthalpy_above_the_lowest_of_these_ev": 0.299}
{"isomer": "FC(F)(F)OC[C@@H]1CCNC1", "enthalpy_above_the_lowest_of_these_ev": 0.391}

**C13H22N2O2S2 (±0.013 eV)**

{"isomer": "CC(C)(C)[C@@H]1CCN[C@@H](NS(=O)(=O)c2cccs2)C1", "enthalpy_above_the_lowest_of_these_ev": 0.000}
{"isomer": "CC(C)(C)[C@@H]1CCN[C@H](NS(=O)(=O)c2cccs2)C1", "enthalpy_above_the_lowest_of_these_ev": 0.078}

**C8H16O2S (±0.009 eV)**

{"isomer": "C[S@@](=O)C[C@H](CO)C1CCC1", "enthalpy_above_the_lowest_of_these_ev": 0.000}
{"isomer": "C[S@@](=O)C[C@@H](CO)C1CCC1", "enthalpy_above_the_lowest_of_these_ev": 0.129}

**C16H19NO (±0.012 eV)**

{"isomer": "CC(C)(C)[C@@H]1CC[C@@H](c2ccc(C#N)cc2)C1=O", "enthalpy_above_the_lowest_of_these_ev": 0.000}
{"isomer": "CC(C)(C)[C@@H]1CC[C@H](c2ccc(C#N)cc2)C1=O", "enthalpy_above_the_lowest_of_these_ev": 0.007}